**Electron affinities of radicals (calculated, isolated molecules, 298.15 K, machine-learned potential, ±0.4 kcal/mol)**

| radical | anion | electron affinity (kcal/mol) |
| --- | --- | --- |
| O=C([CH]F)C1CO1 | O=C([CH-]F)C1CO1 | 46.8 |
| O=C(CF)[C]1CO1 | O=C(CF)[C-]1CO1 | 40.1 |
| [CH2]C(=O)CC(=S)OCO | [CH2-]C(=O)CC(=S)OCO | 62.8 |
| CC(=O)[CH]C(=S)OCO | CC(=O)[CH-]C(=S)OCO | 73.0 |
| CCC1CC[N]C1 | CCC1CC[N-]C1 | 14.4 |